Computed bond lengths and angles (isolated molecules, atoms numbered as in the SMILES, hydrogens last):

**C=C[C@H]1CCC=C1c1ccc(C#N)cc1**

bond: length (Å)
- C1=C2: 1.332
- C2-C3: 1.508
- C3-C4: 1.545
- C4-C5: 1.535
- C5-C6: 1.502
- C6=C7: 1.343
- C7-C8: 1.467
- C8:C9: 1.402
- C9:C10: 1.383
- C10:C11: 1.398
- C11-C12: 1.433
- C12#N13: 1.158
- C11:C14: 1.394
- C14:C15: 1.388
- C7-C3: 1.517
- C15:C8: 1.399
- C1-H16: 1.080
- C1-H17: 1.082
- C2-H18: 1.085
- C3-H19: 1.093
- C4-H20: 1.090
- C4-H21: 1.089
- C5-H22: 1.090
- C5-H23: 1.094
- C6-H24: 1.081
- C9-H25: 1.080
- C10-H26: 1.080
- C14-H27: 1.080
- C15-H28: 1.080

angle: value (degrees)
- C1-C2-C3: 126.0
- C2-C3-C4: 110.6
- C2-C3-C7: 113.6
- C4-C3-C7: 102.1
- C3-C4-C5: 104.3
- C4-C5-C6: 102.3
- C5-C6-C7: 112.1
- C6-C7-C8: 126.8
- C6-C7-C3: 110.2
- C8-C7-C3: 122.9
- C7-C8-C9: 121.2
- C7-C8-C15: 120.6
- C9-C8-C15: 118.2
- C8-C9-C10: 121.2

**C=C[C@H]1CCC=C1c1ccc(N)cc1**

bond: length (Å)
- C1=C2: 1.332
- C2-C3: 1.507
- C3-C4: 1.544
- C4-C5: 1.535
- C5-C6: 1.503
- C6=C7: 1.343
- C7-C8: 1.467
- C8:C9: 1.401
- C9:C10: 1.383
- C10:C11: 1.398
- C11-N12: 1.397
- C11:C13: 1.393
- C13:C14: 1.389
- C7-C3: 1.517
- C14:C8: 1.397
- C1-H15: 1.081
- C1-H16: 1.082
- C2-H17: 1.086
- C3-H18: 1.093
- C4-H19: 1.089
- C4-H20: 1.090
- C5-H21: 1.094
- C5-H22: 1.090
- C6-H23: 1.081
- C9-H24: 1.081
- C10-H25: 1.083
- N12-H26: 1.006
- N12-H27: 1.006
- C13-H28: 1.083
- C14-H29: 1.081

angle: value (degrees)
- C1-C2-C3: 126.0
- C2-C3-C4: 110.7
- C2-C3-C7: 113.6
- C4-C3-C7: 102.3
- C3-C4-C5: 104.4
- C4-C5-C6: 102.2
- C5-C6-C7: 112.3
- C6-C7-C8: 127.4
- C6-C7-C3: 110.0
- C8-C7-C3: 122.6
- C7-C8-C9: 121.7
- C7-C8-C14: 121.1
- C9-C8-C14: 117.2
- C8-C9-C10: 121.6

**C=C[C@H]1CCC=C1c1cccs1**

bond: length (Å)
- C1=C2: 1.332
- C2-C3: 1.502
- C3-C4: 1.546
- C4-C5: 1.537
- C5-C6: 1.502
- C6=C7: 1.342
- C7-C8: 1.452
- C8:C9: 1.373
- C9:C10: 1.420
- C10:C11: 1.365
- C11:S12: 1.713
- C7-C3: 1.520
- S12:C8: 1.727
- C1-H13: 1.083
- C1-H14: 1.080
- C2-H15: 1.086
- C3-H16: 1.092
- C4-H17: 1.090
- C4-H18: 1.089
- C5-H19: 1.094
- C5-H20: 1.090
- C6-H21: 1.082
- C9-H22: 1.079
- C10-H23: 1.079
- C11-H24: 1.077

angle: value (degrees)
- C1-C2-C3: 124.5
- C2-C3-C4: 112.1
- C2-C3-C7: 111.3
- C4-C3-C7: 102.0
- C3-C4-C5: 105.6
- C4-C5-C6: 102.6
- C5-C6-C7: 112.2
- C6-C7-C8: 127.4
- C6-C7-C3: 111.0
- C8-C7-C3: 121.5
- C7-C8-C9: 127.6
- C7-C8-S12: 122.0
- C9-C8-S12: 110.4
- C8-C9-C10: 113.2